**Geometry (calculated, isolated molecules, Å, at the energy minimum)**

**C=CO[C@H](/C=C/c1ccc(Cl)cc1)C(C)=O, C13H13ClO2**

29
C=CO[C@H](/C=C/c1ccc(Cl)cc1)C(C)=O C13H13ClO2
C 0.736 -0.374 1.691
C 0.240 0.228 -0.691
C -0.029 0.989 -3.019
H 0.148 -1.734 0.099
H 1.906 2.424 2.927
C -1.003 -1.478 -3.835
O -0.551 -1.898 2.975
H 1.581 -0.998 1.995
C -0.861 -0.439 -4.748
H -1.739 0.813 1.904
H -0.275 1.595 -5.072
Cl -1.302 -0.694 -6.402
H 0.350 1.952 -2.704
H -1.390 -2.431 -4.162
H 1.677 -0.429 4.103
C -0.651 -1.271 -2.510
C 1.659 1.374 2.963
H -2.373 -0.158 3.268
H -0.779 -2.082 -1.807
C 1.918 0.620 4.032
C 0.353 -0.686 0.277
C -1.491 0.299 2.832
H -1.081 1.040 3.518
C -0.153 -0.037 -2.079
C -0.376 0.798 -4.351
H 0.477 1.258 -0.453
O 1.067 0.994 1.799
H 2.400 1.087 4.875
C -0.459 -0.760 2.576

Rotational constants (GHz): 1.397, 0.159, 0.150

**Nc1nnccc1CNC1CCCCCC1, C12H20N4**

36
Nc1nnccc1CNC1CCCCCC1 C12H20N4
H 1.253 3.007 -0.589
H 1.187 -0.715 3.760
H -0.568 -2.246 -0.633
C -0.767 -2.494 1.505
H -0.707 -3.562 1.290
C 0.519 -2.039 2.201
H -2.428 0.285 -0.923
N 3.054 1.427 -2.948
C -0.005 0.483 2.456
H 0.893 0.839 1.941
H -2.167 -1.905 -0.015
H 1.294 -1.811 1.463
N -0.055 -0.128 -3.604
C 2.747 2.240 -1.949
H -1.395 1.496 1.194
C 0.472 1.536 -1.931
H -1.024 2.334 -0.660
H -2.051 0.027 1.885
H 3.562 2.842 -1.575
H -1.592 -2.378 2.212
C 1.462 2.325 -1.404
N 2.112 0.635 -3.461
H -0.519 -1.099 3.812
C -1.101 -1.776 0.196
C 0.302 -0.848 3.134
C -0.787 -0.283 0.151
H 0.903 -2.866 2.799
C -0.951 1.582 -1.455
H -0.780 -0.466 -2.986
H -0.225 1.220 3.231
N -1.424 0.259 -1.055
H 0.289 -0.161 -0.006
H 0.362 -0.810 -4.214
C 0.868 0.678 -2.984
H -1.584 1.916 -2.281
C -1.149 0.461 1.443

Rotational constants (GHz): 0.872, 0.314, 0.293